Reaction enthalpies from bond strengths, calculated (gas phase, 298.15 K, bond dissociation enthalpies in kJ/mol, machine-learned potential, ±2 kJ/mol):

CC(C)n1ncc(O)c1OC(=O)n1cnc(O)n1 + chlorine, ClCl → hydrogen chloride, Cl + CC(C)(Cl)n1ncc(O)c1OC(=O)n1cnc(O)n1: ΔH -125 kJ/mol
  broken: H-C in CC(C)n1ncc(O)c1OC(=O)n1cnc(O)n1 395, Cl-Cl in chlorine, ClCl 242
  formed: H-Cl in hydrogen chloride, Cl 431, C-Cl in CC(C)(Cl)n1ncc(O)c1OC(=O)n1cnc(O)n1 331

NCNC(=O)OCBr + methane, C → COC(=O)NCN + bromomethane, CBr: ΔH 17 kJ/mol
  broken: O-C in NCNC(=O)OCBr 368, C-H in methane, C 438
  formed: O-C in COC(=O)NCN 368, C-H in bromomethane, CBr 421